**Bond dissociation enthalpy by substituent, computed (gas phase, 298.15 K, ±0.5 kcal/mol)**

| substituent | molecule | product | bond dissociation enthalpy (kcal/mol) |
| --- | --- | --- | --- |
| chloro | N#Cc1cccc(C(=O)CCl)c1 | N#Cc1c[c]ccc1 + O=[C]CCl | 96.8 |
| trifluoromethyl | N#Cc1cccc(C(=O)CC(F)(F)F)c1 | N#Cc1c[c]ccc1 + O=[C]CC(F)(F)F | 97.1 |
| vinyl | C=CCC(=O)c1cccc(C#N)c1 | C=CC[C]=O + N#Cc1c[c]ccc1 | 97.4 |
| methyl | CCC(=O)c1cccc(C#N)c1 | CC[C]=O + N#Cc1c[c]ccc1 | 97.8 |
| nitro | N#Cc1cccc(C(=O)C[N+](=O)[O-])c1 | N#Cc1c[c]ccc1 + O=[C]C[N+](=O)[O-] | 97.9 |
| methylthio | CSCC(=O)c1cccc(C#N)c1 | CSC[C]=O + N#Cc1c[c]ccc1 | 98.2 |
| aminomethyl | N#Cc1cccc(C(=O)CCN)c1 | N#Cc1c[c]ccc1 + NCC[C]=O | 98.3 |
| ethynyl | C#CCC(=O)c1cccc(C#N)c1 | C#CC[C]=O + N#Cc1c[c]ccc1 | 98.5 |
| phenyl | N#Cc1cccc(C(=O)Cc2ccccc2)c1 | N#Cc1c[c]ccc1 + O=[C]Cc1ccccc1 | 98.5 |
| hydroxymethyl | N#Cc1cccc(C(=O)CCO)c1 | N#Cc1c[c]ccc1 + O=[C]CCO | 98.7 |
| carbamoyl | N#Cc1cccc(C(=O)CC(N)=O)c1 | N#Cc1c[c]ccc1 + NC(=O)C[C]=O | 98.8 |
| acetamido | CC(=O)NCC(=O)c1cccc(C#N)c1 | CC(=O)NC[C]=O + N#Cc1c[c]ccc1 | 100.0 |

| substituent | molecule | product | bond dissociation enthalpy (kcal/mol) |
| --- | --- | --- | --- |
| amino | CO[SiH2]CN | CO[SiH2][CH]N + [H] | 85.3 |
| phenyl | CO[SiH2]Cc1ccccc1 | CO[SiH2][CH]c1ccccc1 + [H] | 88.2 |
| ethynyl | C#CC[SiH2]OC | C#C[CH][SiH2]OC + [H] | 88.4 |
| hydroxy | CO[SiH2]CO | CO[SiH2][CH]O + [H] | 89.1 |
| cyano | CO[SiH2]CC#N | CO[SiH2][CH]C#N + [H] | 93.7 |
| chloro | CO[SiH2]CCl | CO[SiH2][CH]Cl + [H] | 94.4 |
| acetyl | CO[SiH2]CC(C)=O | CO[SiH2][CH]C(C)=O + [H] | 95.0 |
| carboxy | CO[SiH2]CC(=O)O | CO[SiH2][CH]C(=O)O + [H] | 96.9 |
| allyl | C=CCC[SiH2]OC | C=CC[CH][SiH2]OC + [H] | 97.4 |
| silyl | CO[SiH2]C[SiH3] | CO[SiH2][CH][SiH3] + [H] | 99.2 |
| H | CO[SiH2]C | [CH2][SiH2]OC + [H] | 102.0 |

| substituent | molecule | product | bond dissociation enthalpy (kcal/mol) |
| --- | --- | --- | --- |
| 4-pyridyl | C=CCCC(C=C)c1ccncc1 | C=CCC[CH]c1ccncc1 + [CH]=C | 88.6 |
| acetyl | C=CCCC(C=C)C(C)=O | C=CCC[CH]C(C)=O + [CH]=C | 91.7 |
| cyano | C=CCCC(C#N)C=C | C=CCC[CH]C#N + [CH]=C | 92.1 |
| amino | C=CCCC(N)C=C | C=CCC[CH]N + [CH]=C | 93.9 |
| tert-butyl | C=CCCC(C=C)C(C)(C)C | C=CCC[CH]C(C)(C)C + [CH]=C | 98.5 |
| carboxymethyl | C=CCCC(C=C)CC(=O)O | C=CCC[CH]CC(=O)O + [CH]=C | 98.9 |
| isopropyl | C=CCCC(C=C)C(C)C | C=CCC[CH]C(C)C + [CH]=C | 99.0 |
| methyl | C=CCCC(C)C=C | C=CCC[CH]C + [CH]=C | 99.4 |
| propargyl | C#CCC(C=C)CCC=C | C#CC[CH]CCC=C + [CH]=C | 100.2 |
| aminomethyl | C=CCCC(C=C)CN | C=CCC[CH]CN + [CH]=C | 100.4 |
| H | C=CCCCC=C | [CH]=C + [CH2]CCC=C | 100.7 |
| hydroxymethyl | C=CCCC(C=C)CO | C=CCC[CH]CO + [CH]=C | 100.9 |